Vibrations, calculated (gas phase, harmonic)

CC[C@@H]1CC[C@@H](B(O)OCCO)CN1, C9H20BNO3

Frequencies (harmonic, cm-1): 4, 36, 49, 52, 90, 116, 134, 178, 209, 229, 248, 257, 294, 302, 324, 359, 413, 437, 471, 483, 513, 567, 586, 629, 682, 768, 795, 804, 830, 853, 911, 917, 922, 939, 961, 1008, 1024, 1043, 1057, 1067, 1088, 1120, 1122, 1135, 1142, 1153, 1173, 1207, 1229, 1238, 1260, 1282, 1294, 1305, 1325, 1339, 1349, 1370, 1379, 1382, 1387, 1390, 1394, 1419, 1427, 1444, 1448, 1480, 1483, 1494, 1504, 1507, 1508, 1509, 1510, 1520, 2877, 2898, 3002, 3019, 3021, 3022, 3034, 3046, 3049, 3053, 3063, 3079, 3089, 3102, 3110, 3117, 3130, 3508, 3818, 3878
Zero-point energy: 794 kJ/mol
Entropy at 298.15 K (vibrations below 60 cm^-1 counted as 60): 524.5 J/(mol K)
Rotational constants (GHz): 1.499, 0.267, 0.239

CC[C@@H]1CC[C@H](B(O)OCCO)CN1, C9H20BNO3

Frequencies (harmonic, cm-1): 50, 57, 68, 92, 108, 159, 170, 201, 220, 247, 254, 285, 341, 348, 358, 390, 444, 461, 494, 498, 510, 542, 601, 688, 757, 769, 803, 841, 848, 874, 902, 909, 926, 945, 977, 992, 1013, 1047, 1052, 1085, 1095, 1100, 1120, 1132, 1137, 1148, 1164, 1207, 1219, 1246, 1256, 1271, 1290, 1301, 1314, 1340, 1344, 1365, 1366, 1376, 1401, 1404, 1411, 1418, 1426, 1428, 1466, 1478, 1488, 1492, 1496, 1501, 1509, 1512, 1517, 1527, 2922, 2956, 3011, 3012, 3018, 3020, 3038, 3039, 3050, 3060, 3077, 3085, 3093, 3100, 3104, 3112, 3123, 3492, 3500, 3876
Zero-point energy: 797 kJ/mol
Entropy at 298.15 K (vibrations below 60 cm^-1 counted as 60): 502.7 J/(mol K)
Rotational constants (GHz): 0.906, 0.546, 0.446

O=C(CP(=O)(O)O)NCC(F)(F)F, C4H7F3NO4P

Frequencies (harmonic, cm-1): 24, 37, 53, 66, 88, 138, 176, 248, 250, 269, 298, 341, 378, 404, 426, 435, 481, 497, 537, 562, 614, 676, 691, 731, 797, 852, 857, 899, 903, 975, 1017, 1029, 1105, 1167, 1178, 1201, 1214, 1226, 1297, 1328, 1344, 1361, 1432, 1445, 1476, 1579, 1721, 3070, 3093, 3134, 3162, 3492, 3658, 3842
Zero-point energy: 355 kJ/mol
Entropy at 298.15 K (vibrations below 60 cm^-1 counted as 60): 491.5 J/(mol K)
Rotational constants (GHz): 2.053, 0.269, 0.264

C[S@@](=O)[C@@H]1[C@@H]2[C@@H](Br)[C@@H]21, C5H7BrOS

Frequencies (harmonic, cm-1): 47, 100, 152, 211, 215, 229, 284, 346, 431, 452, 627, 690, 704, 809, 815, 897, 919, 950, 978, 985, 1081, 1088, 1113, 1118, 1177, 1213, 1236, 1328, 1330, 1379, 1454, 1473, 3041, 3126, 3147, 3160, 3174, 3262, 3275
Zero-point energy: 287 kJ/mol
Entropy at 298.15 K (vibrations below 60 cm^-1 counted as 60): 399.2 J/(mol K)
Rotational constants (GHz): 4.016, 0.444, 0.434